Reaction enthalpies from bond strengths (calculated, isolated molecules, 298.15 K, bond dissociation enthalpies in kJ/mol, from a machine-learned potential, ±1.8 kJ/mol)

C#CC(F)F + ClCl -> FC(F)Cl + C#CCl; broken C-C in C#CC(F)F 510.9, Cl-Cl in ClCl 242.0; formed C-Cl in FC(F)Cl 360.9, C-Cl in C#CCl 458.6; ΔH 752.9 - 819.5 = -66.6 kJ/mol

C#CC(N)=O + Cl -> C#CC(=O)Cl + N; broken C-N in C#CC(N)=O 408.8, Cl-H in Cl 431.1; formed C-Cl in C#CC(=O)Cl 333.0, N-H in N 448.6; ΔH 839.9 - 781.6 = 58.3 kJ/mol